Calculated bond strengths (isolated molecules, 298.15 K, some bonds left out, from a machine-learned potential, ±0.5 kcal/mol):

**CC(=O)OOCc1ccncc1**

bond	radicals formed	bond dissociation enthalpy (kcal/mol)
C-H	CC(=O)OOCc1[c]cncc1 + hydrogen atom, [H]	113.2
C-H	CC(=O)OOCc1c[c]ncc1 + hydrogen atom, [H]	107.3
C-H	[CH2]C(=O)OOCc1ccncc1 + hydrogen atom, [H]	99.0
C-O	acetyl radical, C[C]=O + [O]OCc1ccncc1	79.2
C-O	CC(=O)O[O] + [CH2]c1ccncc1	64.0
O-O	CC([O])=O + [O]Cc1ccncc1	36.5

**NC(C(=O)OCC=O)C(F)(F)F**

bond	radicals formed	bond dissociation enthalpy (kcal/mol)
C-F	NC([C](F)F)C(=O)OCC=O + fluorine atom, [F]	126.8
N-H	[NH]C(C(=O)OCC=O)C(F)(F)F + hydrogen atom, [H]	103.6
C-O	NC([C]=O)C(F)(F)F + [O]CC=O	100.1
C-H	NC(C(=O)O[CH]C=O)C(F)(F)F + hydrogen atom, [H]	90.9
C-H	NC(C(=O)OC[C]=O)C(F)(F)F + hydrogen atom, [H]	89.8
C-N	amino radical, [NH2] + O=CCOC(=O)[CH]C(F)(F)F	86.2
C-C	N[CH]C(F)(F)F + O=[C]OCC=O	83.4
C-O	NC(C([O])=O)C(F)(F)F + [CH2]C=O	81.6
C-H	N[C](C(=O)OCC=O)C(F)(F)F + hydrogen atom, [H]	81.4
C-C	[CH2]OC(=O)C(N)C(F)(F)F + formyl radical, [CH]=O	80.9
C-C	N[CH]C(=O)OCC=O + F[C](F)F	76.1